Reaction enthalpies from bond strengths, calculated (gas phase, 298.15 K, bond dissociation enthalpies in kcal/mol, from a machine-learned potential, ±0.5 kcal/mol):

CC(C)CNC(=O)CF + ClCl → Cl + CC(C)CNC(=O)C(F)Cl: ΔH -27.2 kcal/mol
  broken: H-C in CC(C)CNC(=O)CF 95.6, Cl-Cl in ClCl 57.8
  formed: H-Cl in Cl 103.0, C-Cl in CC(C)CNC(=O)C(F)Cl 77.6

[N-]=[N+]=CCC(O)CF + O → OCC(O)CF + C=[N+]=[N-]: ΔH 10.9 kcal/mol
  broken: C-C in [N-]=[N+]=CCC(O)CF 86.6, O-H in O 118.6
  formed: C-O in OCC(O)CF 96.0, C-H in C=[N+]=[N-] 98.3

FCCc1ccco1 + F → FCCF + c1ccoc1: ΔH 16.9 kcal/mol
  broken: C-C in FCCc1ccco1 112.6, F-H in F 136.3
  formed: C-F in FCCF 112.1, C-H in c1ccoc1 119.9